Conformers, calculated (isolated molecules, atoms numbered as in the SMILES, hydrogens last, machine-learned potential, ±0.004 eV)

**C=C[C@@H](OCC)[P@@](C)N(O)[C@@H]1c2scnc2N[C@H]1C(C)(C)C**

conformer: shape | energy above the lowest (eV)
1: C1-C2-C3-O4 125°; C2-C3-O4-C5 -63°; C3-O4-C5-C6 -177°; C2-C3-P7-C8 162°; C3-P7-N9-O10 -60°; hydrogen bond O10-H···O4 1.93 Å | 0.000
2: C1-C2-C3-O4 129°; C2-C3-O4-C5 -73°; C3-O4-C5-C6 179°; C2-C3-P7-C8 -58°; C3-P7-N9-O10 -76° | 0.030
3: C1-C2-C3-O4 130°; C2-C3-O4-C5 -69°; C3-O4-C5-C6 -177°; C2-C3-P7-C8 73°; C3-P7-N9-O10 -61° | 0.055
4: C1-C2-C3-O4 130°; C2-C3-O4-C5 -151°; C3-O4-C5-C6 -178°; C2-C3-P7-C8 -55°; C3-P7-N9-O10 -76° | 0.102
5: C1-C2-C3-O4 129°; C2-C3-O4-C5 -71°; C3-O4-C5-C6 102°; C2-C3-P7-C8 -60°; C3-P7-N9-O10 -75° | 0.139

**C=C[C@@H](OCC)[P@@](C)N(O)[C@H]1c2scnc2N[C@H]1C(C)(C)C**

1: C1-C2-C3-O4 130°; C2-C3-O4-C5 -64°; C3-O4-C5-C6 -72°; C2-C3-P7-C8 61°; C3-P7-N9-O10 -63° | 0.000
2: C1-C2-C3-O4 -14°; C2-C3-O4-C5 -80°; C3-O4-C5-C6 175°; C2-C3-P7-C8 -179°; C3-P7-N9-O10 -52°; hydrogen bond O10-H···O4 1.86 Å | 0.016
3: C1-C2-C3-O4 133°; C2-C3-O4-C5 -76°; C3-O4-C5-C6 -180°; C2-C3-P7-C8 70°; C3-P7-N9-O10 -45° | 0.024
4: C1-C2-C3-O4 134°; C2-C3-O4-C5 -59°; C3-O4-C5-C6 -171°; C2-C3-P7-C8 79°; C3-P7-N9-O10 77°; hydrogen bond O10-H···O4 2.03 Å | 0.034
5: C1-C2-C3-O4 -4°; C2-C3-O4-C5 -85°; C3-O4-C5-C6 -84°; C2-C3-P7-C8 170°; C3-P7-N9-O10 179° | 0.109

**C=C[C@@H](OCC)[P@](C)N(O)[C@H]1c2scnc2N[C@@H]1C(C)(C)C**

1: C1-C2-C3-O4 139°; C2-C3-O4-C5 -65°; C3-O4-C5-C6 -169°; C2-C3-P7-C8 -60°; C3-P7-N9-O10 57°; hydrogen bond O10-H···O4 1.89 Å | 0.000
2: C1-C2-C3-O4 -15°; C2-C3-O4-C5 -79°; C3-O4-C5-C6 179°; C2-C3-P7-C8 -72°; C3-P7-N9-O10 71°; hydrogen bond O10-H···O4 1.87 Å | 0.017
3: C1-C2-C3-O4 135°; C2-C3-O4-C5 -71°; C3-O4-C5-C6 -179°; C2-C3-P7-C8 -66°; C3-P7-N9-O10 73°; hydrogen bond O10-H···O4 1.88 Å | 0.192
4: C1-C2-C3-O4 132°; C2-C3-O4-C5 -63°; C3-O4-C5-C6 -176°; C2-C3-P7-C8 -79°; C3-P7-N9-O10 -149° | 0.228
5: C1-C2-C3-O4 128°; C2-C3-O4-C5 -160°; C3-O4-C5-C6 -177°; C2-C3-P7-C8 49°; C3-P7-N9-O10 -78°; hydrogen bond O10-H···O4 1.93 Å | 0.307

**C=C[C@@H](Oc1ccc[nH]1)c1ccc(C(F)(F)F)c(C(N)=O)c1**

1: C1-C2-C3-O4 125°; C2-C3-O4-C5 -166°; C3-O4-C5-C6 -6°; C2-C3-C10-C11 -94°; C12-C13-C14-F15 -135° | 0.000
2: C1-C2-C3-O4 -127°; C2-C3-O4-C5 -164°; C3-O4-C5-C6 1°; C2-C3-C10-C11 95°; C12-C13-C14-F15 -137° | 0.003
3: C1-C2-C3-O4 124°; C2-C3-O4-C5 -169°; C3-O4-C5-C6 0°; C2-C3-C10-C11 93°; C12-C13-C14-F15 -15° | 0.005
4: C1-C2-C3-O4 123°; C2-C3-O4-C5 -169°; C3-O4-C5-C6 -3°; C2-C3-C10-C11 78°; C12-C13-C14-F15 136° | 0.016
5: C1-C2-C3-O4 -131°; C2-C3-O4-C5 -165°; C3-O4-C5-C6 7°; C2-C3-C10-C11 99°; C12-C13-C14-F15 137° | 0.022

**C=C[C@@H](Oc1ccccc1)[C@]12[C@H](C[C@@H]1S)S[C@@H](NC)[C@@H]2Cl**

1: C1-C2-C3-O4 132°; C2-C3-O4-C5 -80°; C3-O4-C5-C6 -1°; C2-C3-C11-C12 -77°; C13-C14-S15-H35 -43° | 0.000
2: C1-C2-C3-O4 133°; C2-C3-O4-C5 -78°; C3-O4-C5-C6 -2°; C2-C3-C11-C12 -76°; C13-C14-S15-H35 -44° | 0.051
3: C1-C2-C3-O4 -14°; C2-C3-O4-C5 -81°; C3-O4-C5-C6 -174°; C2-C3-C11-C12 -81°; C13-C14-S15-H35 -44° | 0.069
4: C1-C2-C3-O4 -14°; C2-C3-O4-C5 -81°; C3-O4-C5-C6 8°; C2-C3-C11-C12 -81°; C13-C14-S15-H35 159° | 0.091

**C=C[C@@H](Oc1nc(OC(F)(F)F)n(C=O)n1)C(F)(F)F**

1: C1-C2-C3-O4 118°; C2-C3-O4-C5 -87°; C3-O4-C5-N6 175°; N6-C7-O8-C9 -3°; C7-O8-C9-F10 62° | 0.000
2: C1-C2-C3-O4 -6°; C2-C3-O4-C5 -88°; C3-O4-C5-N6 174°; N6-C7-O8-C9 -1°; C7-O8-C9-F10 62° | 0.009
3: C1-C2-C3-O4 130°; C2-C3-O4-C5 -140°; C3-O4-C5-N6 -178°; N6-C7-O8-C9 -2°; C7-O8-C9-F10 -180° | 0.022
4: C1-C2-C3-O4 129°; C2-C3-O4-C5 -145°; C3-O4-C5-N6 12°; N6-C7-O8-C9 -3°; C7-O8-C9-F10 62° | 0.037
5: C1-C2-C3-O4 130°; C2-C3-O4-C5 -138°; C3-O4-C5-N6 -177°; N6-C7-O8-C9 -1°; C7-O8-C9-F10 61° | 0.062